# Reaction enthalpies from bond strengths (calculated, isolated molecules, 298.15 K, bond dissociation enthalpies in kJ/mol, from a machine-learned potential, ±1.9 kJ/mol)

CCOc1ccccc1 + [H][H] -> CCO + c1ccccc1; broken O-C in CCOc1ccccc1 426.4, H-H in [H][H] 435.4; formed O-H in CCO 438.5, C-H in c1ccccc1 471.0; ΔH 861.8 - 909.5 = -47.7 kJ/mol

CCP(C)C + C -> CC + CCPC; broken C-P in CCP(C)C 310.5, C-H in C 438.0; formed C-C in CC 376.5, P-H in CCPC 335.6; ΔH 748.5 - 712.1 = 36.4 kJ/mol

CCS(C)(=O)=O + CCl -> CCS(=O)(=O)CC + Cl; broken C-H in CCS(C)(=O)=O 437.7, C-Cl in CCl 349.7; formed C-C in CCS(=O)(=O)CC 390.2, H-Cl in Cl 431.1; ΔH 787.4 - 821.3 = -33.9 kJ/mol

CCS(C)=O + [H][H] -> C + CS(C)=O; broken C-C in CCS(C)=O 377.7, H-H in [H][H] 435.4; formed C-H in C 438.0, C-H in CS(C)=O 424.5; ΔH 813.1 - 862.5 = -49.4 kJ/mol

CCc1ccc(C#N)cc1 + Br -> CCc1ccc(Br)cc1 + C#N; broken C-C in CCc1ccc(C#N)cc1 562.8, Br-H in Br 364.7; formed C-Br in CCc1ccc(Br)cc1 344.9, C-H in C#N 528.3; ΔH 927.5 - 873.2 = 54.3 kJ/mol